Tautomers (calculated, isolated molecules, 298.15 K, from a machine-learned potential, ±0.4 kcal/mol):

tautomer A	tautomer B	ΔH (A to B) (kcal/mol)	ΔG (A to B) (kcal/mol)
O=C(O)COC(=O)O	O=C(O)OC=C(O)O	25.8	24.6
CC(=O)C1NC(=O)C1C(N)=O	C=C(O)C1NC(O)=C1C(=N)O	46.6	47.9
CC(=O)C1NC(=O)C1C(N)=O	C=C(O)C1NC(=O)C1C(N)=O	9.5	11.4
CC(=O)C1NC(=O)C1C(N)=O	CC(O)=C1NC(O)=C1C(N)=O	35.7	36.8
CC(=O)C1NC(=O)C1C(N)=O	CC(=O)C1NC(=O)C1C(=N)O	14.1	14.4
NC(=O)CNCBr	N=C(O)CNCBr	11.7	11.9
NC(=O)CNCBr	NC(O)=CNCBr	20.2	20.3
O=[N+]([O-])CNCCO	[O-][N+](O)=CNCCO	12.0	10.9
O=C1CC(F)CN1Cc1ccccc1	OC1=CC(F)CN1Cc1ccccc1	25.4	25.4
NCSCC(=O)O	NCSC=C(O)O	16.9	18.0